Calculated positions (Å) and forces (eV/Å, ±0.009), distorted molecules. Atoms in the order of the SMILES, hydrogens last

C=C[C@@H](S/C=C/[N+](=O)[O-])C(=C)C:

Energy above the relaxed shape: 4.14 eV

atom x y z Fx Fy Fz
C1 1.99 -2.40 -1.64 7.82 3.84 7.46
C2 1.99 -1.45 -0.57 -4.72 -2.52 -5.94
C3 0.55 -0.79 -0.59 8.23 5.24 7.77
S4 0.03 -1.25 1.05 -2.64 0.89 0.79
C5 -1.46 -0.24 1.08 -1.66 -3.51 6.42
C6 -2.47 -0.24 2.09 5.58 -0.80 -4.87
N7 -3.60 0.50 2.08 1.61 2.41 -4.09
O8 -4.31 0.42 3.00 -3.23 -0.16 3.36
O9 -3.73 1.25 1.09 -0.77 0.14 0.24
C10 0.72 0.79 -0.66 -2.31 -0.49 -5.37
C11 -0.10 1.33 -1.68 3.85 3.11 4.30
C12 1.81 1.56 0.03 -2.84 -0.84 1.31
H13 1.35 -2.80 -2.24 -4.51 -1.56 -3.20
H14 3.00 -2.83 -1.67 -0.42 -0.34 -0.59
H15 2.77 -1.10 0.05 0.56 -0.07 0.25
H16 -0.01 -1.10 -1.26 -4.69 -2.84 -5.88
H17 -1.57 0.46 0.41 -0.25 3.60 -4.16
H18 -2.40 -0.93 2.78 -0.04 -2.74 3.40
H19 -0.77 0.86 -2.26 -1.99 -1.72 -1.38
H20 -0.07 2.47 -1.75 0.01 -1.70 -0.25
H21 1.67 2.66 -0.04 0.40 -0.98 -0.30
H22 1.40 1.24 1.02 1.85 0.67 0.34
H23 2.78 1.14 -0.25 0.15 0.36 0.38

C#CCC(=O)/N=C/c1ccco1:

Energy above the relaxed shape: 1.84 eV

atom x y z Fx Fy Fz
C1 -2.17 1.98 2.13 0.80 6.68 0.64
C2 -2.30 0.83 2.07 -0.82 -8.33 -1.54
C3 -2.52 -0.76 1.83 0.42 3.08 4.73
C4 -1.24 -1.46 1.43 -2.72 7.69 -4.05
O5 -0.79 -2.35 1.94 3.14 -6.04 3.09
N6 -0.71 -0.72 0.26 1.16 -1.29 0.32
C7 0.59 -0.67 0.21 -0.01 -0.03 0.64
C8 1.29 -0.16 -1.00 -0.93 -0.80 2.74
C9 0.93 0.41 -2.19 -6.00 -1.55 2.73
C10 2.02 0.68 -2.86 5.84 1.43 -1.77
C11 3.09 0.33 -1.99 0.74 0.77 -3.16
O12 2.64 -0.20 -0.88 -0.03 -0.11 0.34
H13 -2.03 3.07 2.24 -0.18 -1.47 -0.14
H14 -3.29 -0.85 1.11 -0.92 -0.30 -0.69
H15 -2.82 -1.07 2.93 0.30 0.02 -2.62
H16 1.22 -1.00 1.15 -0.88 0.50 -2.07
H17 -0.15 0.49 -2.39 1.02 0.19 -0.28
H18 2.14 1.18 -3.83 -0.03 -0.48 0.62
H19 4.18 0.32 -2.19 -0.90 0.04 0.45